Conformers (calculated, isolated molecules, atoms numbered as in the SMILES, hydrogens last, from a machine-learned potential, ±0.4 kJ/mol)

**C=CCN(C)C(=O)CCC(C)=O**

conformer	shape	relative energy (kJ/mol)
1	C1-C2-C3-N4 7°; C2-C3-N4-C5 85°; C3-N4-C6-O7 176°; N4-C6-C8-C9 -180°; C6-C8-C9-C10 67°	0.00
2	C1-C2-C3-N4 -13°; C2-C3-N4-C5 -78°; C3-N4-C6-O7 9°; N4-C6-C8-C9 166°; C6-C8-C9-C10 -63°	0.55
3	C1-C2-C3-N4 117°; C2-C3-N4-C5 -79°; C3-N4-C6-O7 3°; N4-C6-C8-C9 -175°; C6-C8-C9-C10 66°	2.05
4	C1-C2-C3-N4 -128°; C2-C3-N4-C5 -88°; C3-N4-C6-O7 -176°; N4-C6-C8-C9 178°; C6-C8-C9-C10 -66°	4.79
5	C1-C2-C3-N4 -117°; C2-C3-N4-C5 76°; C3-N4-C6-O7 -6°; N4-C6-C8-C9 177°; C6-C8-C9-C10 179°	7.51

**C=CCN(C)C(=O)COc1ccccc1**

conformer	shape	relative energy (kJ/mol)
1	C1-C2-C3-N4 120°; C2-C3-N4-C5 -75°; C3-N4-C6-O7 170°; N4-C6-C8-O9 -46°; C6-C8-O9-C10 -69°	0.00
2	C1-C2-C3-N4 11°; C2-C3-N4-C5 76°; C3-N4-C6-O7 -5°; N4-C6-C8-O9 -46°; C6-C8-O9-C10 -62°	0.79
3	C1-C2-C3-N4 10°; C2-C3-N4-C5 80°; C3-N4-C6-O7 -4°; N4-C6-C8-O9 -48°; C6-C8-O9-C10 -62°	1.23
4	C1-C2-C3-N4 -122°; C2-C3-N4-C5 68°; C3-N4-C6-O7 -10°; N4-C6-C8-O9 -45°; C6-C8-O9-C10 -61°	2.28
5	C1-C2-C3-N4 -10°; C2-C3-N4-C5 -81°; C3-N4-C6-O7 -5°; N4-C6-C8-O9 -45°; C6-C8-O9-C10 -66°	3.84

**C=CCN(C)C(=O)C[S@](C)=O**

conformer	shape	relative energy (kJ/mol)
1	C1-C2-C3-N4 -6°; C2-C3-N4-C5 -88°; C3-N4-C6-O7 179°; N4-C6-C8-S9 88°; C6-C8-S9-C10 51°	0.00
2	C1-C2-C3-N4 -6°; C2-C3-N4-C5 -78°; C3-N4-C6-O7 0°; N4-C6-C8-S9 90°; C6-C8-S9-C10 56°	0.33
3	C1-C2-C3-N4 -132°; C2-C3-N4-C5 -95°; C3-N4-C6-O7 178°; N4-C6-C8-S9 89°; C6-C8-S9-C10 52°	5.32
4	C1-C2-C3-N4 121°; C2-C3-N4-C5 -69°; C3-N4-C6-O7 5°; N4-C6-C8-S9 91°; C6-C8-S9-C10 65°	7.05
5	C1-C2-C3-N4 -115°; C2-C3-N4-C5 -90°; C3-N4-C6-O7 1°; N4-C6-C8-S9 84°; C6-C8-S9-C10 45°	9.12

**C=CCN(C)C(=O)CSC**

conformer	shape	relative energy (kJ/mol)
1	C1-C2-C3-N4 6°; C2-C3-N4-C5 88°; C3-N4-C6-O7 180°; N4-C6-C8-S9 -81°; C6-C8-S9-C10 -59°	0.00
2	C1-C2-C3-N4 7°; C2-C3-N4-C5 78°; C3-N4-C6-O7 -2°; N4-C6-C8-S9 -82°; C6-C8-S9-C10 -60°	1.10
3	C1-C2-C3-N4 -117°; C2-C3-N4-C5 77°; C3-N4-C6-O7 -6°; N4-C6-C8-S9 -81°; C6-C8-S9-C10 -65°	3.21
4	C1-C2-C3-N4 116°; C2-C3-N4-C5 -83°; C3-N4-C6-O7 1°; N4-C6-C8-S9 -72°; C6-C8-S9-C10 -59°	4.51
5	C1-C2-C3-N4 119°; C2-C3-N4-C5 -80°; C3-N4-C6-O7 -179°; N4-C6-C8-S9 80°; C6-C8-S9-C10 58°	5.03

**C=CCN(C)C(=O)C[Si](C)(C)C**

conformer	shape	relative energy (kJ/mol)
1	C1-C2-C3-N4 -114°; C2-C3-N4-C5 81°; C3-N4-C6-O7 -2°; N4-C6-C8-Si9 -99°; C6-C8-Si9-C10 57°	0.00
2	C1-C2-C3-N4 -118°; C2-C3-N4-C5 76°; C3-N4-C6-O7 3°; N4-C6-C8-Si9 -100°; C6-C8-Si9-C10 175°	0.59
3	C1-C2-C3-N4 117°; C2-C3-N4-C5 -70°; C3-N4-C6-O7 7°; N4-C6-C8-Si9 -95°; C6-C8-Si9-C10 59°	1.26
4	C1-C2-C3-N4 -8°; C2-C3-N4-C5 -85°; C3-N4-C6-O7 -179°; N4-C6-C8-Si9 -163°; C6-C8-Si9-C10 173°	1.47
5	C1-C2-C3-N4 -6°; C2-C3-N4-C5 -76°; C3-N4-C6-O7 -9°; N4-C6-C8-Si9 102°; C6-C8-Si9-C10 62°	2.51

**C=CCN(C)C(=O)Cc1ccc(OC)cc1**

conformer	shape	relative energy (kJ/mol)
1	C1-C2-C3-N4 -118°; C2-C3-N4-C5 70°; C3-N4-C6-O7 174°; N4-C6-C8-C9 73°; C6-C8-C9-C10 46°	0.00
2	C1-C2-C3-N4 8°; C2-C3-N4-C5 78°; C3-N4-C6-O7 1°; N4-C6-C8-C9 -80°; C6-C8-C9-C10 -43°	0.69
3	C1-C2-C3-N4 8°; C2-C3-N4-C5 81°; C3-N4-C6-O7 1°; N4-C6-C8-C9 -79°; C6-C8-C9-C10 135°	1.16
4	C1-C2-C3-N4 117°; C2-C3-N4-C5 -77°; C3-N4-C6-O7 6°; N4-C6-C8-C9 77°; C6-C8-C9-C10 -138°	1.85
5	C1-C2-C3-N4 -117°; C2-C3-N4-C5 74°; C3-N4-C6-O7 -7°; N4-C6-C8-C9 -79°; C6-C8-C9-C10 -49°	2.16